## Effects of one substituent, computed (gas phase, 298.15 K, ±2 kJ/mol)

### Addition of methanol to the carbonyl group with CO

| substituent | molecule | product | reaction enthalpy (kJ/mol) |
| --- | --- | --- | --- |
| nitro | O=C(C[N+](=O)[O-])c1cccc(C2CC2)c1 | COC(O)(C[N+](=O)[O-])c1cccc(C2CC2)c1 | -49.0 |
| bromo | O=C(CBr)c1cccc(C2CC2)c1 | COC(O)(CBr)c1cccc(C2CC2)c1 | -48.6 |
| methylsulfonyl | CS(=O)(=O)CC(=O)c1cccc(C2CC2)c1 | COC(O)(CS(C)(=O)=O)c1cccc(C2CC2)c1 | -46.4 |
| methoxycarbonyl | COC(=O)CC(=O)c1cccc(C2CC2)c1 | COC(=O)CC(O)(OC)c1cccc(C2CC2)c1 | -45.7 |
| mercapto | O=C(CS)c1cccc(C2CC2)c1 | COC(O)(CS)c1cccc(C2CC2)c1 | -43.5 |
| cyano | N#CCC(=O)c1cccc(C2CC2)c1 | COC(O)(CC#N)c1cccc(C2CC2)c1 | -43.1 |
| dimethylamino | CN(C)CC(=O)c1cccc(C2CC2)c1 | COC(O)(CN(C)C)c1cccc(C2CC2)c1 | -43.0 |
| aminomethyl | NCCC(=O)c1cccc(C2CC2)c1 | COC(O)(CCN)c1cccc(C2CC2)c1 | -41.9 |
| carbamoyl | NC(=O)CC(=O)c1cccc(C2CC2)c1 | COC(O)(CC(N)=O)c1cccc(C2CC2)c1 | -41.7 |
| methylthio | CSCC(=O)c1cccc(C2CC2)c1 | COC(O)(CSC)c1cccc(C2CC2)c1 | -41.2 |
| chloro | O=C(CCl)c1cccc(C2CC2)c1 | COC(O)(CCl)c1cccc(C2CC2)c1 | -36.9 |
| cyclopropyl | O=C(CC1CC1)c1cccc(C2CC2)c1 | COC(O)(CC1CC1)c1cccc(C2CC2)c1 | -36.1 |
| vinyl | C=CCC(=O)c1cccc(C2CC2)c1 | C=CCC(O)(OC)c1cccc(C2CC2)c1 | -35.1 |
| hydroxy | O=C(CO)c1cccc(C2CC2)c1 | COC(O)(CO)c1cccc(C2CC2)c1 | -32.9 |
| trifluoromethyl | O=C(CC(F)(F)F)c1cccc(C2CC2)c1 | COC(O)(CC(F)(F)F)c1cccc(C2CC2)c1 | -31.5 |
| ethyl | CCCC(=O)c1cccc(C2CC2)c1 | CCCC(O)(OC)c1cccc(C2CC2)c1 | -28.1 |
| H | CC(=O)c1cccc(C2CC2)c1 | COC(C)(O)c1cccc(C2CC2)c1 | -27.9 |
| acetamido | CC(=O)NCC(=O)c1cccc(C2CC2)c1 | COC(O)(CNC(C)=O)c1cccc(C2CC2)c1 | -27.6 |
| methyl | CCC(=O)c1cccc(C2CC2)c1 | CCC(O)(OC)c1cccc(C2CC2)c1 | -25.8 |
| tert-butyl | CC(C)(C)CC(=O)c1cccc(C2CC2)c1 | COC(O)(CC(C)(C)C)c1cccc(C2CC2)c1 | -17.6 |

### Bond dissociation enthalpy

| substituent | molecule | product | bond dissociation enthalpy (kJ/mol) |
| --- | --- | --- | --- |
| tert-butyl | CC(=O)c1cccc(C(C)(C)C)c1 | CC(=O)c1c[c]cc(C(C)(C)C)c1 + [H] | 471.0 |
| aminomethyl | CC(=O)c1cccc(CN)c1 | CC(=O)c1c[c]cc(CN)c1 + [H] | 471.0 |
| amino | CC(=O)c1cccc(N)c1 | CC(=O)c1c[c]cc(N)c1 + [H] | 471.4 |
| isopropyl | CC(=O)c1cccc(C(C)C)c1 | CC(=O)c1c[c]cc(C(C)C)c1 + [H] | 471.4 |
| phenyl | CC(=O)c1cccc(-c2ccccc2)c1 | CC(=O)c1c[c]cc(-c2ccccc2)c1 + [H] | 471.4 |
| hydroxymethyl | CC(=O)c1cccc(CO)c1 | CC(=O)c1c[c]cc(CO)c1 + [H] | 471.5 |
| cyclopropyl | CC(=O)c1cccc(C2CC2)c1 | CC(=O)c1c[c]cc(C2CC2)c1 + [H] | 471.6 |
| H | CC(=O)c1ccccc1 | CC(=O)c1c[c]ccc1 + [H] | 471.6 |
| acetamido | CC(=O)Nc1cccc(C(C)=O)c1 | CC(=O)Nc1c[c]cc(C(C)=O)c1 + [H] | 472.0 |
| methylthio | CSc1cccc(C(C)=O)c1 | CSc1c[c]cc(C(C)=O)c1 + [H] | 472.0 |
| hydroxy | CC(=O)c1cccc(O)c1 | CC(=O)c1c[c]cc(O)c1 + [H] | 472.4 |
| ethynyl | C#Cc1cccc(C(C)=O)c1 | C#Cc1c[c]cc(C(C)=O)c1 + [H] | 472.6 |
| acetyl | CC(=O)c1cccc(C(C)=O)c1 | CC(=O)c1c[c]cc(C(C)=O)c1 + [H] | 472.6 |
| acetoxy | CC(=O)Oc1cccc(C(C)=O)c1 | CC(=O)Oc1c[c]cc(C(C)=O)c1 + [H] | 472.7 |
| methoxycarbonyl | COC(=O)c1cccc(C(C)=O)c1 | COC(=O)c1c[c]cc(C(C)=O)c1 + [H] | 472.8 |
| carbamoyl | CC(=O)c1cccc(C(N)=O)c1 | CC(=O)c1c[c]cc(C(N)=O)c1 + [H] | 473.2 |
| formyl | CC(=O)c1cccc(C=O)c1 | CC(=O)c1c[c]cc(C=O)c1 + [H] | 473.4 |
| methylsulfonyl | CC(=O)c1cccc(S(C)(=O)=O)c1 | CC(=O)c1c[c]cc(S(C)(=O)=O)c1 + [H] | 474.0 |
| cyano | CC(=O)c1cccc(C#N)c1 | CC(=O)c1c[c]cc(C#N)c1 + [H] | 474.7 |
| nitro | CC(=O)c1cccc([N+](=O)[O-])c1 | CC(=O)c1c[c]cc([N+](=O)[O-])c1 + [H] | 475.1 |

### Deprotonation enthalpy

| substituent | molecule | product | deprotonation enthalpy (kJ/mol) |
| --- | --- | --- | --- |
| nitro | CSC(O)(C#N)C[N+](=O)[O-] | CSC([O-])(C#N)C[N+](=O)[O-] | 1378.9 |
| mercapto | CSC(O)(C#N)CS | CSC([O-])(C#N)CS | 1405.2 |
| isopropenyl | C=C(C)CC(O)(C#N)SC | C=C(C)CC([O-])(C#N)SC | 1412.2 |
| vinyl | C=CCC(O)(C#N)SC | C=CCC([O-])(C#N)SC | 1415.7 |
| 4-methoxyphenyl | COc1ccc(CC(O)(C#N)SC)cc1 | COc1ccc(CC([O-])(C#N)SC)cc1 | 1416.7 |
| propynyl | CC#CCC(O)(C#N)SC | CC#CCC([O-])(C#N)SC | 1421.7 |
| H | CSC(C)(O)C#N | CSC(C)([O-])C#N | 1425.5 |
| dimethylamino | CSC(O)(C#N)CN(C)C | CSC([O-])(C#N)CN(C)C | 1429.9 |